Conformers, calculated (gas phase, atoms numbered as in the SMILES, hydrogens last, ±0.4 kJ/mol):

**C1C[C@@H]2COC[C@@H]2CO1**

| conformer | shape | relative energy (kJ/mol) |
| --- | --- | --- |
| 1 | C4 on C3 equatorial; C6 on C7 axial | 0.0 |
| 2 | C4 on C3 axial; C6 on C7 equatorial | 2.2 |

**C1C[C@@H]2COC[C@H]2CO1**

| conformer | shape | relative energy (kJ/mol) |
| --- | --- | --- |
| 1 | C4 on C3 equatorial; C6 on C7 equatorial | 0.0 |
| 2 | differs in other angles | 20.0 |

**C1C[C@@H]2COC[C@@H]3SCSC[C@@]23C1**

| conformer | shape | relative energy (kJ/mol) |
| --- | --- | --- |
| 1 | C2 on C3 equatorial; S8 on C7 equatorial; C11 on C12 equatorial; C13 on C12 axial; C6 on C7 equatorial; C13 on C12 axial; C3 on C12 equatorial | 0.0 |
| 2 | differs in other angles | 11.1 |
| 3 | differs in other angles | 16.1 |
| 4 | differs in other angles | 20.7 |

**C1C[C@@H]2COC[C@@H]3SCSC[C@]23C1**

| conformer | shape | relative energy (kJ/mol) |
| --- | --- | --- |
| 1 | C2 on C3 equatorial; S8 on C7 equatorial; C11 on C12 axial; C13 on C12 equatorial; C6 on C7 axial; C13 on C12 axial; C3 on C12 equatorial | 0.0 |
| 2 | differs in other angles | 20.0 |
| 3 | differs in other angles | 26.8 |

**C1C[C@@H]2COCC[C@@H]2CN1**

| conformer | shape | relative energy (kJ/mol) |
| --- | --- | --- |
| 1 | C4 on C3 equatorial; C7 on C8 axial; C2 on C3 axial; C9 on C8 equatorial | 0.0 |
| 2 | differs in other angles | 23.8 |
| 3 | differs in other angles | 25.9 |

**C1C[C@@H]2COCC[C@@H]2CO1**

| conformer | shape | relative energy (kJ/mol) |
| --- | --- | --- |
| 1 | C4 on C3 equatorial; C7 on C8 axial; C2 on C3 axial; C9 on C8 equatorial | 0.0 |
| 2 | differs in other angles | 24.4 |
| 3 | differs in other angles | 31.7 |